Calculated geometry (gas phase, Å, at the energy minimum):

30
C13H13F3O
C 0.237 1.353 1.343
H 5.264 2.360 2.437
C -1.775 -0.697 -1.124
H -1.184 0.984 -2.446
H -2.174 0.776 0.469
C 4.190 2.210 2.413
C 1.033 0.582 -0.773
H -2.916 1.056 -1.878
H 3.686 3.169 2.546
H -0.921 -1.274 -1.448
C 1.541 1.647 1.743
H -3.836 -0.837 -0.466
C 2.594 1.402 0.869
C -3.169 -2.761 -0.838
H -0.576 1.547 2.030
F -1.030 -3.692 -0.462
C -2.994 -1.439 -0.789
H 3.898 1.533 3.218
H -4.108 -3.215 -0.563
C -2.105 -3.718 -1.265
H 3.163 0.677 -1.058
C 2.332 0.864 -0.392
O 3.902 1.652 1.146
H 1.712 2.058 2.725
C -1.915 0.685 -1.710
F -2.569 -4.973 -1.258
C -0.043 0.823 0.090
F -1.654 -3.473 -2.506
C -1.446 0.536 -0.295
H 0.861 0.166 -1.758

Structure: COc1ccc([C@H]2C[C@@H]2/C=C\C(F)(F)F)cc1

34
C15H18O
H 2.651 -1.574 1.975
C -2.744 0.140 0.691
H 0.766 1.528 1.503
C 1.791 -1.219 0.017
O -3.281 2.335 -0.216
H 0.756 -0.776 3.278
H -0.021 -2.895 1.165
H 2.879 1.624 -1.637
C -4.569 1.853 -0.538
H -4.516 1.022 -1.244
C 3.021 -0.549 -2.051
H 3.682 -1.169 -2.643
H 0.934 0.189 -2.226
C -1.783 -0.669 1.302
H 0.889 -3.193 2.716
H -2.037 -1.693 1.542
C -0.221 1.139 1.286
C -0.516 -0.192 1.608
H 0.856 -1.211 -0.532
H -0.931 2.981 0.429
C 2.926 -0.924 -0.621
C -2.429 1.458 0.381
H 1.710 -0.245 -3.814
C 0.639 -2.502 1.926
C 1.707 -1.545 1.450
C 0.517 -1.047 2.257
H 3.860 -0.943 -0.067
C 3.018 0.911 -2.436
H 3.674 1.229 -3.232
C 1.847 0.033 -2.781
H -3.717 -0.269 0.470
H -5.107 1.533 0.356
H -5.094 2.684 -0.997
C -1.159 1.956 0.683

Structure: COc1ccc([C@H]2C[C@H]2/C=C/C2CC2)cc1

34
C15H18O
C 1.012 3.237 -3.781
H -1.224 2.606 -0.411
C 0.318 -5.137 1.550
H 1.305 0.895 0.156
C -0.252 -0.564 2.782
C -0.923 -1.260 0.598
H -0.150 0.210 3.532
C 0.991 1.683 -1.743
H -0.620 -3.323 0.113
H 0.595 4.180 -4.101
C 0.162 -1.853 3.074
H -0.728 -5.277 1.272
H 1.927 1.252 -2.086
H 0.433 2.170 2.151
H 2.089 3.217 -3.702
C -0.515 2.339 1.661
H -1.060 3.207 2.003
C -0.804 -0.244 1.539
H -0.573 2.063 -4.801
H 0.907 -4.940 0.652
O 0.461 -4.096 2.495
H 0.925 1.109 -4.399
C 0.317 1.978 -4.197
H -0.707 2.858 -2.454
H -1.333 -1.031 -0.378
C 0.239 2.437 -2.761
H 0.687 -6.035 2.034
C -0.514 -2.564 0.872
C -1.285 1.131 1.227
C 0.642 1.484 -0.466
H 0.587 -2.103 4.036
C -0.575 1.989 0.192
C 0.030 -2.861 2.119
H -2.363 1.242 1.225

Structure: COc1ccc([C@H]2C[C@H]2/C=C\C2CC2)cc1

31
C14H15NO
H 2.136 3.050 1.549
N -4.149 -1.420 -4.062
H -1.691 1.217 -0.125
H -0.537 -1.603 0.113
H -1.536 0.422 2.216
H 1.805 -1.521 -0.259
C 5.540 1.468 0.384
H -4.670 -3.043 -1.432
C 0.705 0.114 0.573
C 2.047 2.047 1.155
H 5.739 0.558 0.954
C 0.821 1.413 1.083
H 6.343 2.178 0.548
C 3.203 1.397 0.717
C -4.406 -1.663 -2.962
H 3.985 -0.421 -0.140
C -0.599 -0.585 0.473
C -2.776 -0.481 -0.923
C 1.865 -0.517 0.141
H -5.747 -1.666 -1.373
C -3.790 -1.278 -0.590
H -0.057 1.942 1.429
H 5.481 1.224 -0.678
H -4.010 -1.474 0.452
H -2.585 -0.282 -1.973
C -1.716 -0.318 1.450
H -2.306 -1.164 1.768
O 4.360 2.104 0.830
C -1.852 0.158 0.038
C 3.111 0.107 0.207
C -4.713 -1.960 -1.564

Structure: COc1ccc([C@H]2C[C@@H]2/C=C/CC#N)cc1

31
C14H15NO
C -1.462 -1.723 -0.520
C 2.295 1.828 1.660
H 1.638 1.893 -1.737
C -0.506 1.548 3.098
H -0.608 -1.714 -3.793
H -4.274 -3.662 -2.298
C 0.626 -0.527 -0.846
C 1.519 1.530 0.450
H -0.346 -0.794 1.048
H 1.308 -0.430 -2.879
C 0.356 2.729 2.976
O -2.544 -2.665 -2.487
H -2.228 -2.065 0.158
C 0.534 -0.793 -2.215
C 2.208 1.526 -0.896
H 0.483 1.841 0.443
C -0.383 -1.000 -0.014
N -1.171 0.605 3.169
H -0.009 3.319 2.135
H 0.228 3.334 3.871
C -1.535 -1.978 -1.887
H -3.180 -3.856 -0.911
C -0.531 -1.509 -2.734
C -3.572 -3.152 -1.647
H 3.262 1.764 -0.912
H 3.349 1.576 1.625
H 2.463 2.501 3.635
C 1.781 0.230 -0.285
C 1.808 2.351 2.788
H -4.081 -2.336 -1.132
H 2.575 -0.373 0.140

Structure: COc1ccc([C@H]2C[C@@H]2/C=C\CC#N)cc1

33
C14H16O3
H -3.072 -1.242 -4.501
H -0.115 2.545 3.072
H 1.655 0.644 3.376
C 1.321 0.311 1.333
H 2.050 5.256 3.323
C 1.115 -2.078 0.362
H -3.384 -0.986 -0.098
H 2.143 -1.477 2.231
C 0.023 -1.461 -1.823
C -2.422 -1.125 -0.571
C -2.318 -0.921 -1.949
H 2.594 -0.879 -0.764
C 0.794 2.461 2.469
H -2.696 0.473 -4.205
C 1.296 1.055 2.440
H -4.387 -0.066 -4.293
C -0.061 -1.668 -0.454
O -3.468 -0.562 -2.581
O 2.792 3.138 3.655
H 0.968 0.736 0.398
H 0.973 -1.596 -2.323
C 2.492 -1.586 0.047
C -1.308 -1.491 0.160
C 1.794 -1.081 1.288
H 3.325 -2.260 0.173
C -3.387 -0.340 -3.975
O 1.382 4.705 2.896
H -1.395 -1.635 1.230
C -1.091 -1.088 -2.579
H 0.531 2.811 1.471
H -0.982 -0.938 -3.642
C 1.782 3.426 3.070
H 1.057 -3.082 0.765

Structure: COc1ccc([C@H]2C[C@H]2/C=C/CC(=O)O)cc1